Computed forces (±0.009 eV/Å), one bond to hydrogen stretched or pressed. Atoms in the order of the SMILES, hydrogens last

molecule	bond	relaxed length (Å)	length (Å)	force on H, away from its neighbour (eV/Å)	energy above the relaxed shape (eV)
OB(O)CC(O)(O)Cl	C4–H11	1.09	1.31	-4.03	0.54
CC#C/C=N/OC(=O)CCCl	C10–H19	1.09	1.20	-2.70	0.16
N#Cc1ccc(NC(=S)NC2CCC2)cc1	C4–H17	1.07	0.95	6.73	0.38
C=C(CO/C=C\CF)P(C)C	C10–H22	1.09	1.42	-4.42	0.98